Tautomers, computed (isolated molecules, 298.15 K, machine-learned potential, ±3 kJ/mol):

tautomer A: tautomer B; ΔH (A to B) (kJ/mol); ΔG (A to B) (kJ/mol); B at equilibrium (%)
- COC(=O)C1=CC2CC=CC(=N)C2=N1: COC(=O)c1cc2cccc(N)c2[nH]1; -178; -178; >99
- COC(=O)C1=NC2=C(N)C=CCC2=C1: COC(=O)c1cc2cccc(N)c2[nH]1; -100; -98; >99
- COC(=O)C1=NC2C(=N)C=CCC2=C1: COC(=O)c1cc2cccc(N)c2[nH]1; -174; -173; >99
- COC(=O)C1=Nc2c(N)cccc2C1: COC(=O)c1cc2cccc(N)c2[nH]1; -43; -44; >99
- OC(OC1CC1)=C1CCCc2nncnc2C1: O=C(OC1CC1)C1CCCc2nncnc2C1; -93; -96; >99